Calculated bond lengths and angles of N[C@](O)(CF)Cc1cccs1 (gas phase, atoms numbered as in the SMILES, hydrogens last)

{"bond": "N1-C2", "length_angstrom": 1.443}
{"bond": "C2-O3", "length_angstrom": 1.417}
{"bond": "C2-C4", "length_angstrom": 1.520}
{"bond": "C4-F5", "length_angstrom": 1.391}
{"bond": "C2-C6", "length_angstrom": 1.533}
{"bond": "C6-C7", "length_angstrom": 1.494}
{"bond": "C7:C8", "length_angstrom": 1.370}
{"bond": "C8:C9", "length_angstrom": 1.422}
{"bond": "C9:C10", "length_angstrom": 1.365}
{"bond": "C10:S11", "length_angstrom": 1.712}
{"bond": "S11:C7", "length_angstrom": 1.722}

{"angle": "N1-C2-O3", "value_degrees": 109.1}
{"angle": "N1-C2-C4", "value_degrees": 108.5}
{"angle": "N1-C2-C6", "value_degrees": 115.3}
{"angle": "O3-C2-C4", "value_degrees": 106.8}
{"angle": "O3-C2-C6", "value_degrees": 106.4}
{"angle": "C4-C2-C6", "value_degrees": 110.4}
{"angle": "C2-C4-F5", "value_degrees": 110.3}
{"angle": "C2-C6-C7", "value_degrees": 113.6}
{"angle": "C6-C7-C8", "value_degrees": 126.9}
{"angle": "C6-C7-S11", "value_degrees": 122.6}
{"angle": "C8-C7-S11", "value_degrees": 110.5}
{"angle": "C7-C8-C9", "value_degrees": 113.3}
{"angle": "C8-C9-C10", "value_degrees": 112.1}
{"angle": "C9-C10-S11", "value_degrees": 111.8}